# Calculated conformers (isolated molecules, atoms numbered as in the SMILES, hydrogens last, ±0.1 kcal/mol)

## CP(C)[C@H]1O[C@H]1CC(=O)O

conformer	shape	energy above the lowest (kcal/mol)
1	C1-P2-C4-O5 80°; O5-C6-C7-C8 151°; C6-C7-C8-O9 -13°; C7-C8-O10-H21 178°	0.00
2	C1-P2-C4-O5 76°; O5-C6-C7-C8 165°; C6-C7-C8-O9 135°; C7-C8-O10-H21 -178°	1.42
3	C1-P2-C4-O5 81°; O5-C6-C7-C8 -85°; C6-C7-C8-O9 -17°; C7-C8-O10-H21 179°	1.46
4	C1-P2-C4-O5 77°; O5-C6-C7-C8 -84°; C6-C7-C8-O9 -20°; C7-C8-O10-H21 178°	1.46
5	C1-P2-C4-O5 -179°; O5-C6-C7-C8 -75°; C6-C7-C8-O9 135°; C7-C8-O10-H21 -180°	2.23

## CP(C)[C@H]1O[C@@H]1CC(=O)O

conformer	shape	energy above the lowest (kcal/mol)
1	C1-P2-C4-O5 -38°; O5-C6-C7-C8 87°; C6-C7-C8-O9 20°; C7-C8-O10-H21 -178°	0.00
2	C1-P2-C4-O5 91°; O5-C6-C7-C8 -156°; C6-C7-C8-O9 5°; C7-C8-O10-H21 -179°	0.20
3	C1-P2-C4-O5 -175°; O5-C6-C7-C8 86°; C6-C7-C8-O9 18°; C7-C8-O10-H21 -178°	1.17
4	C1-P2-C4-O5 86°; O5-C6-C7-C8 -162°; C6-C7-C8-O9 -138°; C7-C8-O10-H21 178°	1.40

## CP(C)[C@H]1O[C@@H]1OC(F)(F)F

conformer	shape	energy above the lowest (kcal/mol)
1	C1-P2-C4-O5 -39°; O5-C6-O7-C8 96°; C6-O7-C8-F9 -55°	0.00
2	C1-P2-C4-O5 81°; O5-C6-O7-C8 94°; C6-O7-C8-F9 -58°	0.98
3	C1-P2-C4-O5 85°; O5-C6-O7-C8 -162°; C6-O7-C8-F9 -60°	1.72
4	C1-P2-C4-O5 -160°; O5-C6-O7-C8 96°; C6-O7-C8-F9 -56°	1.91

## CP(C)[C@H]1O[C@@H]1S(C)(=O)=O

conformer	shape	energy above the lowest (kcal/mol)
1	C1-P2-C4-O5 65°; O5-C6-S7-C8 63°	0.00
2	C1-P2-C4-O5 -168°; O5-C6-S7-C8 64°	0.23
3	C1-P2-C4-O5 -56°; O5-C6-S7-C8 64°	1.23